Calculated torsional energies (isolated molecules, the rest relaxed at each angle, atoms numbered as in the SMILES, hydrogens last, ±0.1 kcal/mol)

NC(=O)C1CCCC1:

| N1-C2-C4-C5 angle (degrees) | relative energy (kcal/mol) |
| --- | --- |
| 0 | 2.3 |
| 30 | 1.7 |
| 60 | 0.8 |
| 90 | 0.0 |
| 120 | 0.0 |
| 150 | 0.1 |
| 180 | 0.5 |
| 210 | 0.1 |
| 240 | 0.0 |
| 270 | 0.0 |
| 300 | 0.8 |
| 330 | 1.7 |

C#CCN(C)N=O:

| C2-C3-N4-C5 angle (degrees) | relative energy (kcal/mol) |
| --- | --- |
| 0 | 3.1 |
| 30 | 1.4 |
| 60 | 0.0 |
| 90 | 1.3 |
| 120 | 3.4 |
| 150 | 3.9 |
| 180 | 3.9 |
| 210 | 3.9 |
| 240 | 3.4 |
| 270 | 1.3 |
| 300 | 0.0 |
| 330 | 1.4 |

C=CCCF:

| C1-C2-C3-C4 angle (degrees) | relative energy (kcal/mol) |
| --- | --- |
| 0 | 0.6 |
| 30 | 1.4 |
| 60 | 1.6 |
| 90 | 0.4 |
| 120 | 0.0 |
| 150 | 1.1 |
| 180 | 2.2 |
| 210 | 1.1 |
| 240 | 0.0 |
| 270 | 0.4 |
| 300 | 1.6 |
| 330 | 1.4 |

C=C(C)CBr:

| C1-C2-C4-Br5 angle (degrees) | relative energy (kcal/mol) |
| --- | --- |
| 0 | 1.5 |
| 30 | 2.3 |
| 60 | 3.0 |
| 90 | 0.9 |
| 120 | 0.0 |
| 150 | 2.0 |
| 180 | 4.5 |
| 210 | 2.0 |
| 240 | 0.0 |
| 270 | 0.9 |
| 300 | 3.0 |
| 330 | 2.3 |

COCP:

| C1-O2-C3-P4 angle (degrees) | relative energy (kcal/mol) |
| --- | --- |
| 0 | 5.6 |
| 30 | 3.5 |
| 60 | 0.9 |
| 90 | 0.9 |
| 120 | 2.2 |
| 150 | 1.1 |
| 180 | 0.0 |
| 210 | 1.1 |
| 240 | 2.2 |
| 270 | 0.9 |
| 300 | 0.9 |
| 330 | 3.5 |